Vibrations (calculated, gas phase, harmonic)

**Nc1ccc(CC(O)(O)CO)cc1, C9H13NO3**

Frequencies (harmonic, cm-1): 40, 56, 65, 139, 162, 208, 266, 277, 305, 343, 362, 374, 403, 416, 419, 457, 492, 510, 532, 573, 630, 652, 679, 740, 793, 824, 832, 848, 862, 915, 949, 957, 974, 1027, 1036, 1078, 1094, 1116, 1145, 1155, 1201, 1218, 1237, 1273, 1306, 1320, 1346, 1354, 1360, 1378, 1421, 1471, 1475, 1481, 1503, 1560, 1632, 1658, 1676, 3047, 3055, 3107, 3130, 3166, 3172, 3183, 3199, 3568, 3670, 3771, 3794, 3813
Zero-point energy: 569.7 kJ/mol
Entropy at 298.15 K (vibrations below 60 cm^-1 counted as 60): 464.1 J/(mol K)
Rotational constants (GHz): 2.322, 0.374, 0.358

**Nc1ccc(CC(O)(O)c2ccccc2)cc1, C14H15NO2**

Frequencies (harmonic, cm-1): 32, 33, 48, 67, 100, 176, 218, 241, 269, 278, 314, 346, 369, 370, 407, 412, 418, 430, 470, 500, 514, 548, 589, 626, 628, 652, 660, 712, 727, 761, 781, 811, 832, 844, 864, 866, 916, 941, 955, 963, 975, 996, 1008, 1018, 1035, 1050, 1064, 1092, 1104, 1114, 1145, 1173, 1195, 1200, 1217, 1236, 1250, 1305, 1317, 1333, 1344, 1350, 1354, 1360, 1432, 1471, 1478, 1483, 1532, 1559, 1631, 1633, 1654, 1657, 1675, 3060, 3113, 3165, 3171, 3179, 3182, 3188, 3198, 3198, 3206, 3217, 3567, 3669, 3768, 3811
Zero-point energy: 692.8 kJ/mol
Entropy at 298.15 K (vibrations below 60 cm^-1 counted as 60): 510.6 J/(mol K)
Rotational constants (GHz): 1.616, 0.207, 0.196

**O=C(O)C(O)(O)CBr, C3H5BrO4**

Frequencies (harmonic, cm-1): 73, 87, 138, 172, 254, 258, 328, 390, 440, 492, 555, 596, 603, 709, 772, 796, 888, 1050, 1080, 1126, 1184, 1229, 1272, 1360, 1411, 1458, 1484, 1813, 3123, 3202, 3718, 3772, 3823
Zero-point energy: 237.2 kJ/mol
Entropy at 298.15 K (vibrations below 60 cm^-1 counted as 60): 393.5 J/(mol K)
Rotational constants (GHz): 2.113, 0.962, 0.863

**O=C(O)C(O)(O)Cc1cccs1, C7H8O4S**

Frequencies (harmonic, cm-1): 28, 51, 70, 108, 186, 217, 253, 259, 314, 338, 400, 436, 490, 496, 562, 575, 593, 622, 639, 711, 717, 755, 772, 805, 848, 873, 915, 926, 1053, 1071, 1086, 1100, 1119, 1178, 1205, 1245, 1291, 1339, 1355, 1399, 1406, 1461, 1481, 1484, 1578, 1806, 3071, 3131, 3207, 3226, 3254, 3720, 3768, 3824
Zero-point energy: 387.7 kJ/mol
Entropy at 298.15 K (vibrations below 60 cm^-1 counted as 60): 447.4 J/(mol K)
Rotational constants (GHz): 1.449, 0.609, 0.551

**O=C(O)CC(O)(O)B(O)O, C3H7BO6**

Frequencies (harmonic, cm-1): 39, 85, 108, 177, 196, 235, 287, 320, 343, 407, 410, 474, 517, 542, 559, 598, 670, 694, 699, 766, 832, 912, 932, 1021, 1036, 1085, 1097, 1159, 1172, 1237, 1307, 1322, 1368, 1422, 1461, 1482, 1502, 1788, 3070, 3130, 3601, 3756, 3787, 3793, 3861
Zero-point energy: 330.5 kJ/mol
Entropy at 298.15 K (vibrations below 60 cm^-1 counted as 60): 416.0 J/(mol K)
Rotational constants (GHz): 2.117, 1.008, 0.789

**O=C(O)CC(O)(O)Br, C3H5BrO4**

Frequencies (harmonic, cm-1): 50, 94, 192, 272, 290, 301, 347, 378, 417, 518, 572, 615, 643, 674, 715, 900, 930, 1008, 1115, 1166, 1215, 1244, 1314, 1377, 1436, 1463, 1495, 1795, 3058, 3162, 3629, 3760, 3803
Zero-point energy: 238.9 kJ/mol
Entropy at 298.15 K (vibrations below 60 cm^-1 counted as 60): 385.7 J/(mol K)
Rotational constants (GHz): 1.926, 1.044, 0.865